Effects of one substituent, computed (isolated molecules, 298.15 K, ±2 kJ/mol)

**Deprotonation enthalpy**

substituent	molecule	product	deprotonation enthalpy (kJ/mol)
4-pyridyl	NC(Cc1ccco1)c1ccncc1	[NH-]C(Cc1ccco1)c1ccncc1	1588.4
hydroxy	NC(O)Cc1ccco1	[NH-]C(O)Cc1ccco1	1586.0
dimethylamino	CN(C)C(N)Cc1ccco1	CN(C)C([NH-])Cc1ccco1	1610.1
cyanomethyl	N#CCC(N)Cc1ccco1	N#CCC([NH-])Cc1ccco1	1583.9
benzyl	NC(Cc1ccccc1)Cc1ccco1	[NH-]C(Cc1ccccc1)Cc1ccco1	1611.6
H	NCCc1ccco1	[NH-]CCc1ccco1	1646.2

**Proton affinity**

substituent	molecule	product	proton affinity (kJ/mol)
amino	N#CC(N)CC(F)(F)F	[NH+]#CC(N)CC(F)(F)F	778.8
H	N#CCCC(F)(F)F	[NH+]#CCCC(F)(F)F	770.7
cyclobutyl	N#CC(CC(F)(F)F)C1CCC1	[NH+]#CC(CC(F)(F)F)C1CCC1	798.6
cyanomethyl	N#CCC(C#N)CC(F)(F)F	N#CCC(C#[NH+])CC(F)(F)F	757.1
4-chlorophenyl	N#CC(CC(F)(F)F)c1ccc(Cl)cc1	[NH+]#CC(CC(F)(F)F)c1ccc(Cl)cc1	789.0
difluoromethyl	N#CC(CC(F)(F)F)C(F)F	[NH+]#CC(CC(F)(F)F)C(F)F	759.0